**Calculated reaction enthalpies from bond strengths (gas phase, 298.15 K, bond dissociation enthalpies in kcal/mol, ±0.6 kcal/mol)**

CC#Cc1cc(Cl)ccn1 + Br (hydrogen bromide) -> CBr (bromomethane) + C#Cc1cc(Cl)ccn1: ΔH 10.3 kcal/mol
  broken: C-C in CC#Cc1cc(Cl)ccn1 127.1, Br-H in Br (hydrogen bromide) 87.2
  formed: C-Br in CBr (bromomethane) 70.2, C-H in C#Cc1cc(Cl)ccn1 133.8

CC#Cc1nncc(B(O)O)c1COC(F)(F)F + CCl (chloromethane) -> C (methane) + CC#Cc1nnc(Cl)c(B(O)O)c1COC(F)(F)F: ΔH -3.8 kcal/mol
  broken: H-C in CC#Cc1nncc(B(O)O)c1COC(F)(F)F 107.1, C-Cl in CCl (chloromethane) 83.6
  formed: H-C in C (methane) 104.7, C-Cl in CC#Cc1nnc(Cl)c(B(O)O)c1COC(F)(F)F 89.8